Calculated reaction enthalpies from bond strengths (isolated molecules, 298.15 K, bond dissociation enthalpies in kcal/mol, ±0.6 kcal/mol)

COc1cc(C(C)(C)C)nc(SC)n1 + ClCl → Cl + COc1cc(C(C)(C)CCl)nc(SC)n1: ΔH -29.0 kcal/mol
  broken: H-C in COc1cc(C(C)(C)C)nc(SC)n1 102.6, Cl-Cl in ClCl 57.8
  formed: H-Cl in Cl 103.0, C-Cl in COc1cc(C(C)(C)CCl)nc(SC)n1 86.4